Conformers (calculated, isolated molecules, atoms numbered as in the SMILES, hydrogens last, ±0.4 kJ/mol)

**O=CC(Cc1ccccc1)Cc1ccccc1**

| conformer | shape | relative energy (kJ/mol) |
| --- | --- | --- |
| 1 | O1-C2-C3-C4 -4°; C2-C3-C4-C5 174°; C3-C4-C5-C6 -60°; C2-C3-C11-C12 76°; C3-C11-C12-C13 -64° | 0.00 |
| 2 | O1-C2-C3-C4 -120°; C2-C3-C4-C5 -65°; C3-C4-C5-C6 103°; C2-C3-C11-C12 171°; C3-C11-C12-C13 106° | 0.20 |
| 3 | O1-C2-C3-C4 140°; C2-C3-C4-C5 171°; C3-C4-C5-C6 135°; C2-C3-C11-C12 81°; C3-C11-C12-C13 103° | 1.10 |
| 4 | O1-C2-C3-C4 33°; C2-C3-C4-C5 69°; C3-C4-C5-C6 81°; C2-C3-C11-C12 -60°; C3-C11-C12-C13 100° | 1.61 |
| 5 | O1-C2-C3-C4 -14°; C2-C3-C4-C5 -79°; C3-C4-C5-C6 84°; C2-C3-C11-C12 -64°; C3-C11-C12-C13 -71° | 3.60 |

**CC(=O)C/C=C/OCC=O**

| conformer | shape | relative energy (kJ/mol) |
| --- | --- | --- |
| 1 | C1-C2-C4-C5 174°; C2-C4-C5-C6 -125°; C5-C6-O7-C8 -1°; C6-O7-C8-C9 -179°; O7-C8-C9-O10 -177° | 0.00 |
| 2 | C1-C2-C4-C5 173°; C2-C4-C5-C6 -122°; C5-C6-O7-C8 0°; C6-O7-C8-C9 -71°; O7-C8-C9-O10 173° | 0.61 |
| 3 | C1-C2-C4-C5 -84°; C2-C4-C5-C6 116°; C5-C6-O7-C8 1°; C6-O7-C8-C9 179°; O7-C8-C9-O10 -180° | 1.31 |
| 4 | C1-C2-C4-C5 -86°; C2-C4-C5-C6 114°; C5-C6-O7-C8 -1°; C6-O7-C8-C9 -71°; O7-C8-C9-O10 166° | 1.93 |
| 5 | C1-C2-C4-C5 -59°; C2-C4-C5-C6 114°; C5-C6-O7-C8 2°; C6-O7-C8-C9 74°; O7-C8-C9-O10 -1° | 3.75 |

**CC(C)(C)[C@H]1CC[C@@H]2CCC[C@@H]2C1**

| conformer | shape | relative energy (kJ/mol) |
| --- | --- | --- |
| 1 | C1-C2-C5-C6 179°; C2 on C5 equatorial; C9 on C8 equatorial; C11 on C12 axial | 0.00 |
| 2 | C1-C2-C5-C6 166° | 11.07 |
| 3 | C1-C2-C5-C6 169° | 11.84 |
| 4 | C1-C2-C5-C6 -176° | 13.23 |
| 5 | C1-C2-C5-C6 57° | 19.22 |

**COC(=O)CC(=O)OC(=O)CN**

| conformer | shape | relative energy (kJ/mol) |
| --- | --- | --- |
| 1 | C1-O2-C3-O4 1°; O2-C3-C5-C6 -173°; C3-C5-C6-O7 130°; C5-C6-O8-C9 -22°; C6-O8-C9-O10 -27° | 0.00 |
| 2 | C1-O2-C3-O4 0°; O2-C3-C5-C6 -176°; C3-C5-C6-O7 -105°; C5-C6-O8-C9 -166°; C6-O8-C9-O10 -125° | 1.59 |
| 3 | C1-O2-C3-O4 0°; O2-C3-C5-C6 177°; C3-C5-C6-O7 -129°; C5-C6-O8-C9 20°; C6-O8-C9-O10 24° | 3.31 |
| 4 | C1-O2-C3-O4 0°; O2-C3-C5-C6 -178°; C3-C5-C6-O7 97°; C5-C6-O8-C9 174°; C6-O8-C9-O10 111°; hydrogen bond N12-H···O4 2.17 Å | 7.10 |
| 5 | C1-O2-C3-O4 0°; O2-C3-C5-C6 -174°; C3-C5-C6-O7 -104°; C5-C6-O8-C9 -160°; C6-O8-C9-O10 -149° | 7.73 |

**Clc1ccc(C2CCC2)[nH]1**

| conformer | shape | relative energy (kJ/mol) |
| --- | --- | --- |
| 1 | C4-C5-C6-C7 -127° | 0.00 |
| 2 | C4-C5-C6-C7 103° | 0.89 |
| 3 | C4-C5-C6-C7 53° | 2.45 |
| 4 | C4-C5-C6-C7 -4° | 4.00 |
| 5 | C4-C5-C6-C7 -135° | 6.44 |

**C=C[C@H]1CCC[C@H](N)O1**

| conformer | shape | relative energy (kJ/mol) |
| --- | --- | --- |
| 1 | C1-C2-C3-C4 16°; C6-C7-N8-H21 -178°; C2 on C3 axial; N8 on C7 equatorial | 0.00 |
| 2 | C1-C2-C3-C4 -121°; C6-C7-N8-H21 -176°; C2 on C3 equatorial; N8 on C7 axial | 0.49 |
| 3 | C1-C2-C3-C4 -142°; C6-C7-N8-H21 179°; C2 on C3 axial; N8 on C7 equatorial | 0.63 |
| 4 | C1-C2-C3-C4 111°; C6-C7-N8-H21 -176°; C2 on C3 equatorial; N8 on C7 axial | 1.62 |
| 5 | C1-C2-C3-C4 -119°; C6-C7-N8-H21 53°; C2 on C3 equatorial; N8 on C7 axial | 4.15 |